# Conformers (calculated, gas phase, atoms numbered as in the SMILES, hydrogens last, machine-learned potential, ±0.4 kJ/mol)

## COC(=O)c1c[nH]c(CO)n1

conformer: shape | ΔE (kJ/mol)
1: C1-O2-C3-O4 1°; O2-C3-C5-C6 -180°; N7-C8-C9-O10 -36°; C8-C9-O10-H19 -73° | 0.00
2: C1-O2-C3-O4 0°; O2-C3-C5-C6 -180°; N7-C8-C9-O10 0°; C8-C9-O10-H19 179° | 0.11
3: C1-O2-C3-O4 0°; O2-C3-C5-C6 0°; N7-C8-C9-O10 1°; C8-C9-O10-H19 -179° | 2.67
4: C1-O2-C3-O4 0°; O2-C3-C5-C6 0°; N7-C8-C9-O10 32°; C8-C9-O10-H19 74° | 2.77

## COC(=O)c1c[nH]c(Cc2ccccc2)n1

1: C1-O2-C3-O4 0°; O2-C3-C5-C6 -180°; N7-C8-C9-C10 28°; C8-C9-C10-C11 -104° | 0.00
2: C1-O2-C3-O4 0°; O2-C3-C5-C6 179°; N7-C8-C9-C10 -33°; C8-C9-C10-C11 -65° | 0.21
3: C1-O2-C3-O4 0°; O2-C3-C5-C6 -180°; N7-C8-C9-C10 3°; C8-C9-C10-C11 -90° | 0.24
4: C1-O2-C3-O4 0°; O2-C3-C5-C6 179°; N7-C8-C9-C10 -48°; C8-C9-C10-C11 -52° | 0.96
5: C1-O2-C3-O4 0°; O2-C3-C5-C6 3°; N7-C8-C9-C10 33°; C8-C9-C10-C11 70° | 2.89

## COC(=O)c1c[nH]c(F)n1

1: C1-O2-C3-O4 0°; O2-C3-C5-C6 -179° | 0.00
2: C1-O2-C3-O4 0°; O2-C3-C5-C6 0° | 3.34
3: C1-O2-C3-O4 171°; O2-C3-C5-C6 172° | 30.29

## COC(=O)c1c[nH]c(N(C)C)n1

1: C1-O2-C3-O4 0°; O2-C3-C5-C6 180°; N7-C8-N9-C10 -174° | 0.00
2: C1-O2-C3-O4 0°; O2-C3-C5-C6 0°; N7-C8-N9-C10 -40° | 2.28
3: C1-O2-C3-O4 -168°; O2-C3-C5-C6 -170°; N7-C8-N9-C10 -172° | 29.29